**Enthalpies of homolysis (computed, gas phase, 298.15 K, some bonds left out, ±0.5 kcal/mol)**

CC(C)CCCCF:

bond: radicals formed | enthalpy of homolysis (kcal/mol)
C-F: [CH2]CCCC(C)C + fluorine atom ([F]) | 113.2
C-H: [CH2]C(C)CCCCF + hydrogen atom ([H]) | 101.7
C-H: CC(C)CC[CH]CF + hydrogen atom ([H]) | 99.8
C-H: CC(C)CCC[CH]F + hydrogen atom ([H]) | 99.6
C-H: CC(C)[CH]CCCF + hydrogen atom ([H]) | 99.1
C-H: CC(C)C[CH]CCF + hydrogen atom ([H]) | 98.8
C-H: C[C](C)CCCCF + hydrogen atom ([H]) | 96.8
C-C: [CH2]CCC(C)C + [CH2]F | 92.0
C-C: [CH2]CC(C)C + [CH2]CF | 89.9
C-C: [CH2]C(C)C + [CH2]CCF | 88.9
C-C: methyl radical ([CH3]) + C[CH]CCCCF | 88.0
C-C: isopropyl radical (C[CH]C) + [CH2]CCCF | 87.2

CC(=O)OCN=CN:

N-H: CC(=O)OCN=C[NH] + hydrogen atom ([H]) | 101.1
C-H: CC(=O)OCN=[C]N + hydrogen atom ([H]) | 101.1
C-N: [CH]=NCOC(C)=O + amino radical ([NH2]) | 100.9
C-H: [CH2]C(=O)OCN=CN + hydrogen atom ([H]) | 98.6
C-O: acetyl radical (C[C]=O) + NC=NC[O] | 98.2
C-C: methyl radical ([CH3]) + NC=NCO[C]=O | 93.7
C-H: CC(=O)O[CH]N=CN + hydrogen atom ([H]) | 89.0
C-N: [CH2]OC(C)=O + [N]=CN | 83.0
C-O: CC([O])=O + [CH2]N=CN | 80.5

CCC=CCCN:

C-H: CC[C]=CCCN + hydrogen atom ([H]) | 108.3
C-H: CCC=[C]CCN + hydrogen atom ([H]) | 108.3
C-C: [CH]=CCC + [CH2]CN | 102.0
C-H: [CH2]CC=CCCN + hydrogen atom ([H]) | 101.6
C-C: ethyl radical ([CH2]C) + [CH]=CCCN | 100.4
N-H: CCC=CCC[NH] + hydrogen atom ([H]) | 100.2
C-H: CCC=CC[CH]N + hydrogen atom ([H]) | 91.9
C-H: CCC=C[CH]CN + hydrogen atom ([H]) | 86.6
C-N: [CH2]CC=CCC + amino radical ([NH2]) | 86.4
C-H: C[CH]C=CCCN + hydrogen atom ([H]) | 84.9
C-C: methyl radical ([CH3]) + [CH2]C=CCCN | 75.1
C-C: [CH2]C=CCC + [CH2]N | 68.2

COC(=S)CC#N:

C-C: [CH2]C(=S)OC + [C]#N | 106.4
C-H: [CH2]OC(=S)CC#N + hydrogen atom ([H]) | 99.9
C-O: methoxy radical (C[O]) + N#CC[C]=S | 97.1
C-H: COC(=S)[CH]C#N + hydrogen atom ([H]) | 85.1
C-C: CO[C]=S + [CH2]C#N | 79.4
C-O: methyl radical ([CH3]) + N#CCC([O])=S | 63.3

NC(=O)CC(=O)OO:

N-H: [NH]C(=O)CC(=O)OO + hydrogen atom ([H]) | 114.9
C-N: amino radical ([NH2]) + O=[C]CC(=O)OO | 102.1
O-H: NC(=O)CC(=O)O[O] + hydrogen atom ([H]) | 98.0
C-H: NC(=O)[CH]C(=O)OO + hydrogen atom ([H]) | 93.4
C-C: N[C]=O + [CH2]C(=O)OO | 83.1
C-O: NC(=O)C[C]=O + [O]O | 82.6
O-O: NC(=O)CC([O])=O + hydroxyl radical ([OH]) | 47.1

Oc1cc(S)ccc1F:

C-F: Oc1[c]ccc(S)c1 + fluorine atom ([F]) | 126.2
C-H: Oc1[c]c(S)ccc1F + hydrogen atom ([H]) | 115.1
C-H: Oc1cc(S)c[c]c1F + hydrogen atom ([H]) | 115.1
C-H: Oc1cc(S)[c]cc1F + hydrogen atom ([H]) | 114.1
C-O: hydroxyl radical ([OH]) + Fc1[c]cc(S)cc1 | 113.2
O-H: [O]c1cc(S)ccc1F + hydrogen atom ([H]) | 88.5
C-S: Oc1c[c]ccc1F + sulfanyl radical ([SH]) | 87.6
S-H: Oc1cc([S])ccc1F + hydrogen atom ([H]) | 80.0

C#Cc1cc(Cl)on1:

C-C: [C]#C + Clc1c[c]no1 | 141.2
C-H: [C]#Cc1cc(Cl)on1 + hydrogen atom ([H]) | 134.3
C-H: C#Cc1[c]c(Cl)on1 + hydrogen atom ([H]) | 123.2
C-Cl: C#Cc1c[c]on1 + chlorine atom ([Cl]) | 99.3

Oc1ccncc1:

C-H: Oc1[c]cncc1 + hydrogen atom ([H]) | 113.8
C-O: hydroxyl radical ([OH]) + [c]1ccncc1 | 112.4
C-H: Oc1c[c]ncc1 + hydrogen atom ([H]) | 107.3
O-H: [O]c1ccncc1 + hydrogen atom ([H]) | 94.1